Electron affinities of radicals (calculated, gas phase, 298.15 K, from a machine-learned potential, ±0.5 kcal/mol):

radical: anion; electron affinity (kcal/mol)
- [CH2]S(=O)(=O)c1cnccc1S: [CH2-]S(=O)(=O)c1cnccc1S; 65.4
- [CH2]S(=O)(=O)c1cnccc1O: [CH2-]S(=O)(=O)c1cnccc1O; 66.5
- [CH2]S(=O)(=O)c1cnccc1[N+](=O)[O-]: [CH2-]S(=O)(=O)c1cnccc1[N+](=O)[O-]; 67.3
- CS(=O)(=O)c1cnccc1[S]: CS(=O)(=O)c1cnccc1[S-]; 80.4
- CS(=O)(=O)c1cnccc1[O]: CS(=O)(=O)c1cnccc1[O-]; 89.0